## Computed reaction enthalpies from bond strengths (gas phase, 298.15 K, bond dissociation enthalpies in kJ/mol, from a machine-learned potential, ±3 kJ/mol)

CC(=O)ON1CCN(Cc2ccccc2)CC1 + hydrogen sulfide (S) → CC(=O)ON1CCN(S)CC1 + toluene (Cc1ccccc1); broken N-C in CC(=O)ON1CCN(Cc2ccccc2)CC1 295, S-H in hydrogen sulfide (S) 380; formed N-S in CC(=O)ON1CCN(S)CC1 257, C-H in toluene (Cc1ccccc1) 375; ΔH 675 - 632 = 43 kJ/mol

CC(=O)ON1CCNCC1 + bromine (BrBr) → CC(=O)ON1CCN(Br)CC1 + hydrogen bromide (Br); broken N-H in CC(=O)ON1CCNCC1 399, Br-Br in bromine (BrBr) 192; formed N-Br in CC(=O)ON1CCN(Br)CC1 196, H-Br in hydrogen bromide (Br) 365; ΔH 591 - 561 = 30 kJ/mol